Conformers (calculated, isolated molecules, atoms numbered as in the SMILES, hydrogens last, ±0.1 kcal/mol)

**COc1ccc([C@@H]2NC(=O)[C@@H]2[S@](C)=O)cc1**

conformer: shape | energy above the lowest (kcal/mol)
- 1: C1-O2-C3-C4 -180°; C5-C6-C7-N8 -156°; C9-C11-S12-C13 76° | 0.00
- 2: C1-O2-C3-C4 0°; C5-C6-C7-N8 -154°; C9-C11-S12-C13 76° | 0.32
- 3: C1-O2-C3-C4 -1°; C5-C6-C7-N8 173°; C9-C11-S12-C13 -51° | 2.77

**COc1ccc([C@@H]2NC(=O)[C@H]2[S@@](C)=O)cc1**

- 1: C1-O2-C3-C4 180°; C5-C6-C7-N8 38°; C9-C11-S12-C13 -65° | 0.00
- 2: C1-O2-C3-C4 180°; C5-C6-C7-N8 33°; C9-C11-S12-C13 -66° | 0.01
- 3: C1-O2-C3-C4 1°; C5-C6-C7-N8 33°; C9-C11-S12-C13 -65° | 0.13
- 4: C1-O2-C3-C4 -179°; C5-C6-C7-N8 -172°; C9-C11-S12-C13 32° | 1.24

**COc1ccc([C@@H]2NC(=O)[C@H]2[S@](C)=O)cc1**

- 1: C1-O2-C3-C4 179°; C5-C6-C7-N8 22°; C9-C11-S12-C13 -76° | 0.00
- 2: C1-O2-C3-C4 180°; C5-C6-C7-N8 28°; C9-C11-S12-C13 -76° | 0.02
- 3: C1-O2-C3-C4 -1°; C5-C6-C7-N8 -175°; C9-C11-S12-C13 -76° | 0.02
- 4: C1-O2-C3-C4 179°; C5-C6-C7-N8 -3°; C9-C11-S12-C13 -76° | 0.06